Conformers, calculated (gas phase, atoms numbered as in the SMILES, hydrogens last, ±0.004 eV):

CS[C@@]1(OC(=O)c2nnn[nH]2)CC[C@](O)(C(=O)O)C[C@@H](NN)C1

conformer,shape,ΔE (eV)
1,C1-S2-C3-O4 -51°; S2-C3-O4-C5 -179°; C3-O4-C5-O6 7°; O4-C5-C7-N8 1°; C13-C14-O15-H32 111°; hydrogen bond O18-H···O15 1.85 Å,0.000
2,C1-S2-C3-O4 -151°; S2-C3-O4-C5 -57°; C3-O4-C5-O6 6°; O4-C5-C7-N8 8°; C13-C14-O15-H32 -95°; hydrogen bond O15-H···O17 2.08 Å,0.037
3,C1-S2-C3-O4 68°; S2-C3-O4-C5 67°; C3-O4-C5-O6 3°; O4-C5-C7-N8 2°; C13-C14-O15-H32 53°; hydrogen bond O18-H···O15 1.86 Å,0.064
4,C1-S2-C3-O4 -169°; S2-C3-O4-C5 73°; C3-O4-C5-O6 0°; O4-C5-C7-N8 -5°; C13-C14-O15-H32 -105°; hydrogen bond O15-H···O17 2.04 Å,0.089
5,C1-S2-C3-O4 -62°; S2-C3-O4-C5 -64°; C3-O4-C5-O6 -9°; O4-C5-C7-N8 -3°; C13-C14-O15-H32 -177°,0.089

C=C/C=C/C(=O)CCC=C

conformer,shape,ΔE (eV)
1,C1-C2-C3-C4 180°; C3-C4-C5-O6 179°; C4-C5-C7-C8 -174°; C5-C7-C8-C9 70°; C7-C8-C9-C10 115°,0.000
2,C1-C2-C3-C4 -180°; C3-C4-C5-O6 0°; C4-C5-C7-C8 -174°; C5-C7-C8-C9 69°; C7-C8-C9-C10 116°,0.001
3,C1-C2-C3-C4 -179°; C3-C4-C5-O6 1°; C4-C5-C7-C8 177°; C5-C7-C8-C9 178°; C7-C8-C9-C10 117°,0.007
4,C1-C2-C3-C4 180°; C3-C4-C5-O6 0°; C4-C5-C7-C8 -180°; C5-C7-C8-C9 180°; C7-C8-C9-C10 0°,0.012
5,C1-C2-C3-C4 -179°; C3-C4-C5-O6 -175°; C4-C5-C7-C8 164°; C5-C7-C8-C9 -74°; C7-C8-C9-C10 110°,0.029